**Bond strengths (calculated, gas phase, 298.15 K, some bonds left out, machine-learned potential, ±2 kJ/mol)**

CC(C)(C)COC(=O)C(N)C(F)(F)F

bond: radicals formed | bond dissociation enthalpy (kJ/mol)
C-F: CC(C)(C)COC(=O)C(N)[C](F)F + fluorine atom, [F] | 531.2
N-H: CC(C)(C)COC(=O)C([NH])C(F)(F)F + hydrogen atom, [H] | 434.9
C-H: [CH2]C(C)(C)COC(=O)C(N)C(F)(F)F + hydrogen atom, [H] | 430.7
C-O: CC(C)(C)C[O] + NC([C]=O)C(F)(F)F | 421.8
C-H: CC(C)(C)[CH]OC(=O)C(N)C(F)(F)F + hydrogen atom, [H] | 415.9
C-O: [CH2]C(C)(C)C + NC(C([O])=O)C(F)(F)F | 391.6
C-C: tert-butyl radical, C[C](C)C + [CH2]OC(=O)C(N)C(F)(F)F | 371.7
C-C: methyl radical, [CH3] + C[C](C)COC(=O)C(N)C(F)(F)F | 365.9
C-N: CC(C)(C)COC(=O)[CH]C(F)(F)F + amino radical, [NH2] | 357.9
C-C: CC(C)(C)CO[C]=O + N[CH]C(F)(F)F | 345.1
C-H: CC(C)(C)COC(=O)[C](N)C(F)(F)F + hydrogen atom, [H] | 341.8
C-C: CC(C)(C)COC(=O)[CH]N + F[C](F)F | 326.6

CC(C)(C)COC(=O)C(N)CO

O-H: CC(C)(C)COC(=O)C(N)C[O] + hydrogen atom, [H] | 448.9
C-H: [CH2]C(C)(C)COC(=O)C(N)CO + hydrogen atom, [H] | 429.7
N-H: CC(C)(C)COC(=O)C([NH])CO + hydrogen atom, [H] | 428.6
C-O: CC(C)(C)C[O] + NC([C]=O)CO | 419.6
C-H: CC(C)(C)[CH]OC(=O)C(N)CO + hydrogen atom, [H] | 415.4
C-O: [CH2]C(N)C(=O)OCC(C)(C)C + hydroxyl radical, [OH] | 407.4
C-H: CC(C)(C)COC(=O)C(N)[CH]O + hydrogen atom, [H] | 394.8
C-C: methyl radical, [CH3] + C[C](C)COC(=O)C(N)CO | 370.9
C-C: tert-butyl radical, C[C](C)C + [CH2]OC(=O)C(N)CO | 369.8
C-C: CC(C)(C)CO[C]=O + N[CH]CO | 368.1
C-N: CC(C)(C)COC(=O)[CH]CO + amino radical, [NH2] | 354.6
C-H: CC(C)(C)COC(=O)[C](N)CO + hydrogen atom, [H] | 344.5
C-C: CC(C)(C)COC(=O)[CH]N + [CH2]O | 295.6

CC(C)(C)COC(=O)C(N)Cc1ccccc1

C-H: CC(C)(C)COC(=O)C(N)Cc1cc[c]cc1 + hydrogen atom, [H] | 472.3
C-H: CC(C)(C)COC(=O)C(N)Cc1[c]cccc1 + hydrogen atom, [H] | 470.8
C-H: CC(C)(C)COC(=O)C(N)Cc1c[c]ccc1 + hydrogen atom, [H] | 470.6
C-C: [CH2]C(N)C(=O)OCC(C)(C)C + phenyl radical, [c]1ccccc1 | 438.7
C-H: [CH2]C(C)(C)COC(=O)C(N)Cc1ccccc1 + hydrogen atom, [H] | 429.7
N-H: CC(C)(C)COC(=O)C([NH])Cc1ccccc1 + hydrogen atom, [H] | 423.0
C-O: CC(C)(C)C[O] + NC([C]=O)Cc1ccccc1 | 416.7
C-H: CC(C)(C)[CH]OC(=O)C(N)Cc1ccccc1 + hydrogen atom, [H] | 413.9
C-H: CC(C)(C)COC(=O)C(N)[CH]c1ccccc1 + hydrogen atom, [H] | 375.2
C-C: tert-butyl radical, C[C](C)C + [CH2]OC(=O)C(N)Cc1ccccc1 | 372.7
C-C: methyl radical, [CH3] + C[C](C)COC(=O)C(N)Cc1ccccc1 | 368.1
C-C: CC(C)(C)CO[C]=O + N[CH]Cc1ccccc1 | 364.2
C-N: CC(C)(C)COC(=O)[CH]Cc1ccccc1 + amino radical, [NH2] | 342.1
C-H: CC(C)(C)COC(=O)[C](N)Cc1ccccc1 + hydrogen atom, [H] | 335.9
C-C: CC(C)(C)COC(=O)[CH]N + benzyl radical, [CH2]c1ccccc1 | 253.1

CC(C)(C)COC(=O)C(N)Cl

N-H: CC(C)(C)COC(=O)C([NH])Cl + hydrogen atom, [H] | 445.2
C-H: [CH2]C(C)(C)COC(=O)C(N)Cl + hydrogen atom, [H] | 430.5
C-O: CC(C)(C)C[O] + NC(Cl)[C]=O | 424.9
C-H: CC(C)(C)[CH]OC(=O)C(N)Cl + hydrogen atom, [H] | 416.6
C-O: [CH2]C(C)(C)C + NC(Cl)C([O])=O | 396.2
C-C: tert-butyl radical, C[C](C)C + [CH2]OC(=O)C(N)Cl | 371.6
C-C: methyl radical, [CH3] + C[C](C)COC(=O)C(N)Cl | 365.4
C-C: CC(C)(C)CO[C]=O + N[CH]Cl | 364.7
C-H: CC(C)(C)COC(=O)[C](N)Cl + hydrogen atom, [H] | 354.8
C-N: CC(C)(C)COC(=O)[CH]Cl + amino radical, [NH2] | 352.4
C-Cl: CC(C)(C)COC(=O)[CH]N + chlorine atom, [Cl] | 282.3

CC(C)(C)COC(=O)C(N)F

N-H: CC(C)(C)COC(=O)C([NH])F + hydrogen atom, [H] | 443.6
C-H: [CH2]C(C)(C)COC(=O)C(N)F + hydrogen atom, [H] | 430.6
C-O: CC(C)(C)C[O] + NC(F)[C]=O | 419.6
C-H: CC(C)(C)[CH]OC(=O)C(N)F + hydrogen atom, [H] | 415.3
C-F: CC(C)(C)COC(=O)[CH]N + fluorine atom, [F] | 411.0
C-O: [CH2]C(C)(C)C + NC(F)C([O])=O | 392.3
C-C: CC(C)(C)CO[C]=O + N[CH]F | 375.6
C-N: CC(C)(C)COC(=O)[CH]F + amino radical, [NH2] | 374.6
C-H: CC(C)(C)COC(=O)[C](N)F + hydrogen atom, [H] | 370.1
C-C: tert-butyl radical, C[C](C)C + [CH2]OC(=O)C(N)F | 370.0
C-C: methyl radical, [CH3] + C[C](C)COC(=O)C(N)F | 367.1

CC(C)(C)COC(=O)C(N)N

C-H: [CH2]C(C)(C)COC(=O)C(N)N + hydrogen atom, [H] | 429.9
N-H: CC(C)(C)COC(=O)C([NH])N + hydrogen atom, [H] | 427.7
C-H: CC(C)(C)[CH]OC(=O)C(N)N + hydrogen atom, [H] | 413.9
C-O: CC(C)(C)C[O] + NC(N)[C]=O | 413.7
C-C: tert-butyl radical, C[C](C)C + [CH2]OC(=O)C(N)N | 368.2
C-C: methyl radical, [CH3] + C[C](C)COC(=O)C(N)N | 366.7
C-C: CC(C)(C)CO[C]=O + N[CH]N | 355.7
C-H: CC(C)(C)COC(=O)[C](N)N + hydrogen atom, [H] | 315.7
C-N: CC(C)(C)COC(=O)[CH]N + amino radical, [NH2] | 291.2

CC(C)(C)COC(=O)C(N)O

O-H: CC(C)(C)COC(=O)C(N)[O] + hydrogen atom, [H] | 456.3
C-H: [CH2]C(C)(C)COC(=O)C(N)O + hydrogen atom, [H] | 431.1
N-H: CC(C)(C)COC(=O)C([NH])O + hydrogen atom, [H] | 429.0
C-O: CC(C)(C)C[O] + NC(O)[C]=O | 424.6
C-H: CC(C)(C)[CH]OC(=O)C(N)O + hydrogen atom, [H] | 415.7
C-C: tert-butyl radical, C[C](C)C + [CH2]OC(=O)C(N)O | 370.7
C-C: CC(C)(C)CO[C]=O + N[CH]O | 369.7
C-C: methyl radical, [CH3] + C[C](C)COC(=O)C(N)O | 369.0
C-O: CC(C)(C)COC(=O)[CH]N + hydroxyl radical, [OH] | 337.4
C-H: CC(C)(C)COC(=O)[C](N)O + hydrogen atom, [H] | 329.4
C-N: CC(C)(C)COC(=O)[CH]O + amino radical, [NH2] | 317.6

CC(C)(C)COC(=O)C(N)[N+](=O)[O-]

N-H: CC(C)(C)COC(=O)C([NH])[N+](=O)[O-] + hydrogen atom, [H] | 445.6
C-H: [CH2]C(C)(C)COC(=O)C(N)[N+](=O)[O-] + hydrogen atom, [H] | 429.5
C-O: CC(C)(C)C[O] + NC([C]=O)[N+](=O)[O-] | 428.4
C-H: CC(C)(C)[CH]OC(=O)C(N)[N+](=O)[O-] + hydrogen atom, [H] | 417.2
C-O: [CH2]C(C)(C)C + NC(C([O])=O)[N+](=O)[O-] | 401.0
C-N: CC(C)(C)COC(=O)[CH][N+](=O)[O-] + amino radical, [NH2] | 381.5
C-C: tert-butyl radical, C[C](C)C + [CH2]OC(=O)C(N)[N+](=O)[O-] | 373.6
C-C: methyl radical, [CH3] + C[C](C)COC(=O)C(N)[N+](=O)[O-] | 373.2
C-H: CC(C)(C)COC(=O)[C](N)[N+](=O)[O-] + hydrogen atom, [H] | 339.5
C-C: CC(C)(C)CO[C]=O + N[CH][N+](=O)[O-] | 310.9
C-N: CC(C)(C)COC(=O)[CH]N + O=[N+][O-] | 177.5